## Computed electron affinities of radicals (isolated molecules, 298.15 K, ±2 kJ/mol)

radical	anion	electron affinity (kJ/mol)
O=C[CH]NC(=O)c1cccc(C(F)(F)F)c1	O=C[CH-]NC(=O)c1cccc(C(F)(F)F)c1	217
O=CC[N]C(=O)c1cccc(C(F)(F)F)c1	O=CC[N-]C(=O)c1cccc(C(F)(F)F)c1	351
[O]N=Cn1cc(Cl)cn1	[O-]N=Cn1cc(Cl)cn1	234
Cc1ccc(-c2ncccc2C([O])=O)cc1	Cc1ccc(-c2ncccc2C(=O)[O-])cc1	366
C=CCC([O])(OC)c1ccco1	C=CCC([O-])(OC)c1ccco1	282
C[N]C1CCCCCC1	C[N-]C1CCCCCC1	79